Computed heats of reaction (gas phase, 298.15 K, ±0.5 to 1.1 kcal/mol):

| reaction | type | heat of reaction (kcal/mol) | ΔG (kcal/mol) | log10 K |
| --- | --- | --- | --- | --- |
| CC(=O)c1ccc(C#N)o1 + nitric acid, O[N+](=O)[O-] = CC(=O)c1oc(C#N)cc1[N+](=O)[O-] + water, O | nitration of the aromatic ring with nitric acid | -17.3 | -15.7 | 11.5 |
| CC(=O)c1ccc(C#N)o1 + chlorine, ClCl = N#Cc1ccc(C(=O)CCl)o1 + hydrogen chloride, Cl | chlorination of a saturated carbon | -22.9 | -22.1 | 16.2 |
| CC(=O)c1ccc(C#N)o1 + methane, C = hydrogen cyanide, C#N + CC(=O)c1ccc(C)o1 | exchange of groups with methane | 2.3 | 1.7 | -1.2 |
| CC(=O)c1ccc(C#N)o1 + water, O = CC(=O)c1ccc(C(N)=O)o1 | addition of water to the C≡N bond | -22.4 | -11.4 | 8.4 |
| COC1CC(Cc2ccccc2)C(=O)O1 + nitric acid, O[N+](=O)[O-] = COC1CC(Cc2ccccc2[N+](=O)[O-])C(=O)O1 + water, O | nitration of the aromatic ring with nitric acid | -27.1 | -25.4 | 18.6 |
| COC1CC(Cc2ccccc2)C(=O)O1 + chlorine, ClCl = COC1CC(Cc2cccc(Cl)c2)C(=O)O1 + hydrogen chloride, Cl | chlorination of the aromatic ring | -29.3 | -28.6 | 21.0 |
| COC1CC(Cc2ccccc2)C(=O)O1 + methane, C = COC1CC(C)C(=O)O1 + toluene, Cc1ccccc1 | exchange of groups with methane | 3.5 | 0.0 | 0.0 |
| COC1CC(Cc2ccccc2)C(=O)O1 + chlorine, ClCl = COC1OC(=O)C(Cc2ccccc2)C1Cl + hydrogen chloride, Cl | chlorination of a saturated carbon | -27.8 | -27.1 | 19.9 |
| C[Si](C)(C)C1CC(SCBr)C(Cl)(C(=O)Oc2cnc[nH]2)O1 + chlorine, ClCl = C[Si](C)(C)C1CC(SC(Cl)Br)C(Cl)(C(=O)Oc2cnc[nH]2)O1 + hydrogen chloride, Cl | chlorination of a saturated carbon | -22.4 | -21.7 | 15.9 |
| C[Si](C)(C)C1CC(SCBr)C(Cl)(C(=O)Oc2cnc[nH]2)O1 + ammonia, N = C[Si](C)(C)C1CC(SCN)C(Cl)(C(=O)Oc2cnc[nH]2)O1 + hydrogen bromide, Br | exchange of bromine for amino | 3.1 | 3.1 | -2.3 |
| C[Si](C)(C)C1CC(SCBr)C(Cl)(C(=O)Oc2cnc[nH]2)O1 + water, O = C[Si](C)(C)C1CC(SCBr)C(Cl)(C(=O)O)O1 + Oc1cnc[nH]1 | hydrolysis of the C(=O)-O bond | 0.2 | -2.6 | 1.9 |
| C[Si](C)(C)C1CC(SCBr)C(Cl)(C(=O)Oc2cnc[nH]2)O1 + hydrogen peroxide, OO = C[Si](C)(C)C1CC(S(=O)CBr)C(Cl)(C(=O)Oc2cnc[nH]2)O1 + water, O | oxidation of the sulfur atom with hydrogen peroxide | -48.4 | -47.2 | 34.6 |
| CC(=O)c1cc(C(C)C)ccn1 + chlorine, ClCl = CC(=O)c1cc(C(C)CCl)ccn1 + hydrogen chloride, Cl | chlorination of a saturated carbon | -28.2 | -27.4 | 20.1 |
| CC(=O)c1cc(C(C)C)ccn1 + nitric acid, O[N+](=O)[O-] = CC(=O)c1cc(C(C)C)c([N+](=O)[O-])cn1 + water, O | nitration of the aromatic ring with nitric acid | -25.2 | -23.6 | 17.3 |
| CC(=O)c1cc(C(C)C)ccn1 + chlorine, ClCl = CC(=O)c1cc(C(C)C)cc(Cl)n1 + hydrogen chloride, Cl | chlorination of the aromatic ring | -30.8 | -30.2 | 22.2 |
| CC(=O)c1cc(C(C)C)ccn1 + hydrogen cyanide, C#N = CC(C)c1ccnc(C(C)(O)C#N)c1 | addition of hydrogen cyanide to the carbonyl group | -10.4 | 1.4 | -1.1 |
| CS(=O)(=O)CC(=O)c1cccc(S(C)(=O)=O)c1 + hydroxylamine, NO = CS(=O)(=O)CC(=NO)c1cccc(S(C)(=O)=O)c1 + water, O | oxime formation | -11.8 | -9.8 | 7.2 |
| CS(=O)(=O)CC(=O)c1cccc(S(C)(=O)=O)c1 + hydrogen, [H][H] = CS(=O)(=O)CC(O)c1cccc(S(C)(=O)=O)c1 | hydrogenation of the C=O bond | -15.9 | -7.2 | 5.2 |
| CS(=O)(=O)CC(=O)c1cccc(S(C)(=O)=O)c1 + nitric acid, O[N+](=O)[O-] = CS(=O)(=O)CC(=O)c1cccc(S(C)(=O)=O)c1[N+](=O)[O-] + water, O | nitration of the aromatic ring with nitric acid | -18.0 | -16.2 | 11.9 |
| CS(=O)(=O)CC(=O)c1cccc(S(C)(=O)=O)c1 + methane, C = CS(=O)(=O)CC=O + Cc1cccc(S(C)(=O)=O)c1 | exchange of groups with methane | 10.9 | 6.6 | -4.8 |
| CC(=O)c1cccc(C=CCC(C)C)c1 + methanol, CO = COC(C)(O)c1cccc(C=CCC(C)C)c1 | addition of methanol to the carbonyl group | -7.0 | 6.4 | -4.7 |
| CC(=O)c1cccc(C=CCC(C)C)c1 + hydroxylamine, NO = CC(=NO)c1cccc(C=CCC(C)C)c1 + water, O | oxime formation | -9.8 | -8.5 | 6.2 |
| CC(=O)c1cccc(C=CCC(C)C)c1 + nitric acid, O[N+](=O)[O-] = CC(=O)c1cc(C=CCC(C)C)cc([N+](=O)[O-])c1 + water, O | nitration of the aromatic ring with nitric acid | -30.3 | -28.7 | 21.0 |
| CC(=O)c1cccc(C=CCC(C)C)c1 + hydrogen, [H][H] = CC(C)CC=Cc1cccc(C(C)O)c1 | hydrogenation of the C=O bond | -11.5 | -2.6 | 1.9 |
| CN(CC1CC1)C(=O)CS + methane, C = methylcyclopropane, CC1CC1 + CN(C)C(=O)CS | exchange of groups with methane | 5.0 | 2.3 | -1.7 |
| CN(CC1CC1)C(=O)CS + methane, C = CCS + CN(C=O)CC1CC1 | exchange of groups with methane | 5.0 | 2.7 | -2.0 |
| CN(CC1CC1)C(=O)CS + chlorine, ClCl = CN(CC1CC1)C(=O)C(S)Cl + hydrogen chloride, Cl | chlorination of a saturated carbon | -26.4 | -25.4 | 18.6 |
| CN(CC1CC1)C(=O)CS + hydrogen, [H][H] = CCCCN(C)C(=O)CS | opening of the three-membered ring with hydrogen | -35.9 | -28.5 | 20.9 |
| CCc1cc(C(=O)O)ccc1F = CCc1ccccc1F + carbon dioxide, O=C=O | loss of carbon dioxide | -3.6 | -14.4 | 10.5 |
| CCc1cc(C(=O)O)ccc1F + chlorine, ClCl = CCc1cc(C(=O)O)c(Cl)cc1F + hydrogen chloride, Cl | chlorination of the aromatic ring | -23.2 | -22.6 | 16.6 |
| CCc1cc(C(=O)O)ccc1F + nitric acid, O[N+](=O)[O-] = CCc1cc(C(=O)O)c([N+](=O)[O-])cc1F + water, O | nitration of the aromatic ring with nitric acid | -21.5 | -20.0 | 14.6 |
| CCc1cc(C(=O)O)ccc1F + chlorine, ClCl = CC(Cl)c1cc(C(=O)O)ccc1F + hydrogen chloride, Cl | chlorination of a saturated carbon | -28.5 | -27.6 | 20.2 |
| CC(C)C1(Cl)CC(Cc2nnc(Br)c(F)c2F)NCS1 + chlorine, ClCl = CC(C)(Cl)C1(Cl)CC(Cc2nnc(Br)c(F)c2F)NCS1 + hydrogen chloride, Cl | chlorination of a saturated carbon | -22.7 | -21.6 | 15.8 |
| CC(C)C1(Cl)CC(Cc2nnc(Br)c(F)c2F)NCS1 + water, O = CC(C)C1(O)CC(Cc2nnc(Br)c(F)c2F)NCS1 + hydrogen chloride, Cl | exchange of chlorine for hydroxyl | 2.8 | 3.1 | -2.3 |
| CC(C)C1(Cl)CC(Cc2nnc(Br)c(F)c2F)NCS1 + hydrogen chloride, Cl = CC(C)C1(Cl)CC(Cc2nnc(Cl)c(F)c2F)NCS1 + hydrogen bromide, Br | exchange of bromine for chlorine | 1.6 | 1.5 | -1.1 |
| CC(C)C1(Cl)CC(Cc2nnc(Br)c(F)c2F)NCS1 + methane, C = ethane, CC + CCC1(Cl)CC(Cc2nnc(Br)c(F)c2F)NCS1 | exchange of groups with methane | 3.0 | 1.8 | -1.3 |
| C=CC1CCC(S(C)(=O)=O)CC1 + hydrogen bromide, Br = CS(=O)(=O)C1CCC(CCBr)CC1 | addition of hydrogen bromide to the C=C bond | -17.0 | -5.5 | 4.1 |
| C=CC1CCC(S(C)(=O)=O)CC1 + hydrogen chloride, Cl = CC(Cl)C1CCC(S(C)(=O)=O)CC1 | addition of hydrogen chloride to the C=C bond | -17.3 | -6.1 | 4.5 |
| C=CC1CCC(S(C)(=O)=O)CC1 + hydrogen bromide, Br = CC(Br)C1CCC(S(C)(=O)=O)CC1 | addition of hydrogen bromide to the C=C bond | -19.3 | -7.9 | 5.8 |
| C=CC1CCC(S(C)(=O)=O)CC1 + methane, C = ethylene, C=C + CC1CCC(S(C)(=O)=O)CC1 | exchange of groups with methane | 4.6 | 3.9 | -2.9 |
| CSCOS(=O)(=O)O + hydrogen peroxide, OO = CS(=O)COS(=O)(=O)O + water, O | oxidation of the sulfur atom with hydrogen peroxide | -55.1 | -52.8 | 38.7 |
| CSCOS(=O)(=O)O + chlorine, ClCl = CSC(Cl)OS(=O)(=O)O + hydrogen chloride, Cl | chlorination of a saturated carbon | -23.5 | -23.7 | 17.4 |
| CSCOS(=O)(=O)O + water, O = CSCO + O=S(=O)(O)O | hydrolysis of the sulfonate or sulfate | 5.2 | 3.2 | -2.4 |
| CSCOS(=O)(=O)O + chlorine, ClCl = O=S(=O)(O)OCSCCl + hydrogen chloride, Cl | chlorination of a saturated carbon | -23.6 | -23.3 | 17.1 |
| CC(C)C1C2C(O)C12 + hydrogen, [H][H] = CC(C)C1CC(O)C1 | opening of the three-membered ring with hydrogen | -49.2 | -40.3 | 29.5 |
| CC(C)C1C2C(O)C12 + methane, C = CC1C2C(O)C12 + propane, CCC | exchange of groups with methane | 6.3 | 4.5 | -3.3 |
| CC(C)C1C2C(O)C12 + hydrogen, [H][H] = CC(C)CC1CC1O | opening of the four-membered ring with hydrogen | -42.7 | -34.5 | 25.3 |